**Computed reaction enthalpies from bond strengths (isolated molecules, 298.15 K, bond dissociation enthalpies in kcal/mol, ±0.5 kcal/mol)**

C#CCC1C=C1 + bromine (BrBr) → BrC1C=C1 + C#CCBr; broken C-C in C#CCC1C=C1 79.3, Br-Br in bromine (BrBr) 46.0; formed C-Br in BrC1C=C1 74.1, C-Br in C#CCBr 56.5; ΔH 125.3 - 130.6 = -5.3 kcal/mol

CSCC(C)(C)C + hydrogen ([H][H]) → methane (C) + CSCC(C)C; broken C-C in CSCC(C)(C)C 85.5, H-H in hydrogen ([H][H]) 104.1; formed C-H in methane (C) 104.7, C-H in CSCC(C)C 95.5; ΔH 189.6 - 200.2 = -10.6 kcal/mol

NCC(O)O + hydrogen peroxide (OO) → water (O) + NCC(O)(O)O; broken H-C in NCC(O)O 95.8, O-O in hydrogen peroxide (OO) 50.1; formed H-O in water (O) 118.6, C-O in NCC(O)(O)O 103.9; ΔH 145.9 - 222.5 = -76.6 kcal/mol

C=CC1CCN(C(=O)OC)C1 + water (O) → C=CC1CCN(O)C1 + methyl formate (COC=O); broken N-C in C=CC1CCN(C(=O)OC)C1 96.2, O-H in water (O) 118.6; formed N-O in C=CC1CCN(O)C1 59.4, C-H in methyl formate (COC=O) 99.4; ΔH 214.8 - 158.8 = 56.0 kcal/mol

C=CCC(C=C)OCC=C[N+](=O)[O-] + hydrogen fluoride (F) → C=CF + C=CC(C)OCC=C[N+](=O)[O-]; broken C-C in C=CCC(C=C)OCC=C[N+](=O)[O-] 101.5, F-H in hydrogen fluoride (F) 136.3; formed C-F in C=CF 124.1, C-H in C=CC(C)OCC=C[N+](=O)[O-] 103.2; ΔH 237.8 - 227.3 = 10.5 kcal/mol